Enthalpies of homolysis, computed (gas phase, 298.15 K, machine-learned potential, ±0.5 kcal/mol)

COc1ccc(C(CBr)C(=O)O)cc1:

bond: radicals formed | enthalpy of homolysis (kcal/mol)
C-H: COc1c[c]c(C(CBr)C(=O)O)cc1 + [H] | 112.8
C-H: COc1[c]cc(C(CBr)C(=O)O)cc1 + [H] | 112.7
O-H: COc1ccc(C(CBr)C([O])=O)cc1 + [H] | 110.7
C-O: COc1ccc(C([C]=O)CBr)cc1 + [OH] | 109.8
C-O: C[O] + O=C(O)C(CBr)c1cc[c]cc1 | 102.3
C-H: COc1ccc(C([CH]Br)C(=O)O)cc1 + [H] | 100.0
C-H: [CH2]Oc1ccc(C(CBr)C(=O)O)cc1 + [H] | 97.9
C-C: COc1cc[c]cc1 + O=C(O)[CH]CBr | 96.4
C-H: COc1ccc([C](CBr)C(=O)O)cc1 + [H] | 83.1
C-C: COc1ccc([CH]CBr)cc1 + O=[C]O | 77.2
C-Br: [CH2]C(C(=O)O)c1ccc(OC)cc1 + [Br] | 71.7
C-C: COc1ccc([CH]C(=O)O)cc1 + [CH2]Br | 71.7
C-O: [CH3] + [O]c1ccc(C(CBr)C(=O)O)cc1 | 65.8

FC(F)(F)c1nc(Br)c[nH]1:

C-H: FC(F)(F)c1nc(Br)[c][nH]1 + [H] | 122.6
C-F: [F] + F[C](F)c1nc(Br)c[nH]1 | 119.4
C-C: F[C](F)F + Brc1c[nH][c]n1 | 112.1
N-H: FC(F)(F)C1=NC(Br)=C[N]1 + [H] | 95.2
C-Br: FC(F)(F)c1n[c]c[nH]1 + [Br] | 84.8